Computed geometry (isolated molecules, Å, at the energy minimum)

8
C2H3ClO2
Cl 0.55 0.41 -1.91
C 0.33 -0.42 -0.31
H -1.47 -0.83 0.05
O -0.98 0.88 1.18
O -0.70 -1.30 -0.30
C 0.09 0.74 0.64
H 0.92 1.45 0.78
H 1.27 -0.93 -0.13

Structure: O=C[C@@H](O)Cl